**Conformers of CC(=O)O/C=N\Cc1ccncc1, computed (gas phase, atoms numbered as in the SMILES, hydrogens last, ±0.004 eV)**

conformer: shape | energy above the lowest (eV)
1: C1-C2-O4-C5 -178°; C2-O4-C5-N6 -179°; C5-N6-C7-C8 177°; N6-C7-C8-C9 -174° | 0.000
2: C1-C2-O4-C5 -180°; C2-O4-C5-N6 177°; C5-N6-C7-C8 -118°; N6-C7-C8-C9 4° | 0.021
3: C1-C2-O4-C5 -177°; C2-O4-C5-N6 179°; C5-N6-C7-C8 -79°; N6-C7-C8-C9 -45° | 0.021
4: C1-C2-O4-C5 179°; C2-O4-C5-N6 -179°; C5-N6-C7-C8 86°; N6-C7-C8-C9 -133° | 0.022
5: C1-C2-O4-C5 -176°; C2-O4-C5-N6 -178°; C5-N6-C7-C8 -82°; N6-C7-C8-C9 -30° | 0.023